# Calculated proton affinities (isolated molecules, 298.15 K, machine-learned potential, ±0.02 eV)

## ONc1cnc(O)cn1

| ion formed | atom | proton affinity (eV) |
| --- | --- | --- |
| ONc1cnc(O)c[nH+]1 | N | 9.340 |
| ONc1c[nH+]c(O)cn1 | N | 9.186 |
| O[NH2+]c1cnc(O)cn1 | N | 8.783 |
| ONc1cnc([OH2+])cn1 | O | 7.547 |

## NN=CC1CC1

| ion formed | atom | proton affinity (eV) |
| --- | --- | --- |
| N[NH+]=CC1CC1 | N | 9.574 |
| [NH3+]N=CC1CC1 | N | 9.175 |